Electron affinities of radicals, computed (gas phase, 298.15 K, ±2 kJ/mol)

radical: anion, electron affinity (kJ/mol)
[CH2]S(=O)(=O)c1cccc(OCC=O)c1: [CH2-]S(=O)(=O)c1cccc(OCC=O)c1, 241
CS(=O)(=O)c1cccc(O[CH]C=O)c1: CS(=O)(=O)c1cccc(O[CH-]C=O)c1, 242